Conformers (calculated, gas phase, atoms numbered as in the SMILES, hydrogens last, from a machine-learned potential, ±0.1 kcal/mol):

Cc1ccc(C[C@H](C#N)[Si](C)(C)C)cc1:

conformer	shape	relative energy (kcal/mol)
1	C4-C5-C6-C7 -68°; C5-C6-C7-C8 71°; C6-C7-Si10-C11 73°	0.00
2	C4-C5-C6-C7 -69°; C5-C6-C7-C8 71°; C6-C7-Si10-C11 -50°	0.02
3	C4-C5-C6-C7 -115°; C5-C6-C7-C8 -178°; C6-C7-Si10-C11 -74°	0.12
4	C4-C5-C6-C7 -90°; C5-C6-C7-C8 -65°; C6-C7-Si10-C11 60°	0.29

N#C[C@H](Br)CN:

conformer	shape	relative energy (kcal/mol)
1	C2-C3-C5-N6 57°; C3-C5-N6-H10 60°	0.00
2	C2-C3-C5-N6 -59°; C3-C5-N6-H10 60°	0.30
3	C2-C3-C5-N6 -173°; C3-C5-N6-H10 -72°	0.65
4	C2-C3-C5-N6 -177°; C3-C5-N6-H10 60°	0.71
5	C2-C3-C5-N6 58°; C3-C5-N6-H10 -167°	1.74

N#C[C@H](Br)COC(F)(F)F:

conformer	shape	relative energy (kcal/mol)
1	C2-C3-C5-O6 -61°; C3-C5-O6-C7 -99°; C5-O6-C7-F8 -65°	0.00
2	C2-C3-C5-O6 -64°; C3-C5-O6-C7 175°; C5-O6-C7-F8 59°	0.10
3	C2-C3-C5-O6 -172°; C3-C5-O6-C7 -173°; C5-O6-C7-F8 -179°	0.26
4	C2-C3-C5-O6 -178°; C3-C5-O6-C7 98°; C5-O6-C7-F8 -55°	0.49
5	C2-C3-C5-O6 59°; C3-C5-O6-C7 177°; C5-O6-C7-F8 -60°	0.98

N#C[C@H](Br)C[N+](=O)[O-]:

conformer	shape	relative energy (kcal/mol)
1	C2-C3-C5-N6 -173°; C3-C5-N6-O7 -141°	0.00
2	C2-C3-C5-N6 -66°; C3-C5-N6-O7 -22°	0.41
3	C2-C3-C5-N6 68°; C3-C5-N6-O7 -32°	2.36